Enthalpies of isomers, computed (gas phase, 298.15 K)

**C14H10N4O3 (±0.3 kcal/mol)**

isomer                             ΔH relative to the lowest isomer listed (kcal/mol)
COC(=O)c1ccc2ncc3nccnc3c2c1/C=N\O  1.0
COC(=O)c1ccc2ncc3nccnc3c2c1/C=N/O  0.0

**C10H16O3 (±0.2 kcal/mol)**

isomer                            ΔH relative to the lowest isomer listed (kcal/mol)
CC(C)(C)/C(O)=C\C(=O)C[C@@H]1CO1  14.9
CC(C)(C)/C(O)=C/C(=O)C[C@@H]1CO1  0.0

**C9H17NO2S (±0.2 kcal/mol)**

isomer                            ΔH relative to the lowest isomer listed (kcal/mol)
CS(=O)(=O)[C@@]12CCCCC[C@H]1CN2   6.9
CS(=O)(=O)[C@@]12CCCCC[C@@H]1CN2  0.0

**C10H11NS (±0.5 kcal/mol)**

isomer                 ΔH relative to the lowest isomer listed (kcal/mol)
c1cc2c(c3c1CCNC3)SC2   17.4
N#CCSCCc1ccccc1        5.9
CC(C)c1cc(S)cc(C#N)c1  0.0

**C11H11ClO2 (±0.2 kcal/mol)**

isomer                            ΔH relative to the lowest isomer listed (kcal/mol)
O=C1OC[C@@H](Cc2ccccc2)[C@@H]1Cl  0.1
O=C1OC[C@@H](Cc2ccccc2)[C@H]1Cl   0.0

**C6H9NO2 (±0.19 kcal/mol)**

isomer              ΔH relative to the lowest isomer listed (kcal/mol)
C=C/C=C(/O)C(=O)CN  4.5
C=C/C=C(\O)C(=O)CN  0.0

**C13H20OSi (±0.7 kcal/mol)**

isomer                                ΔH relative to the lowest isomer listed (kcal/mol)
COc1ccc([C@H]2CC[C@H]([SiH3])CC2)cc1  41.6
C[Si](C)(C)CO/C=C/Cc1ccccc1           32.1
COc1ccc(/C(C)=C\[Si](C)(C)C)cc1       26.1
C[Si](C)(C)/C=C/OCCc1ccccc1           25.1
C[Si](C)(C)CC(=O)CCc1ccccc1           0.0

**C6H7NO2Si (±0.5 kcal/mol)**

isomer              ΔH relative to the lowest isomer listed (kcal/mol)
N#CCO[SiH2]c1ccco1  8.2
N#C[SiH2]OCc1ccco1  0.0